Conformers of C=Cc1cc(-c2ccccc2)[nH]n1, computed (gas phase, atoms numbered as in the SMILES, hydrogens last, machine-learned potential, ±0.1 kcal/mol):

{"conformer": "1", "shape": "C1-C2-C3-C4 -1°; C4-C5-C6-C7 149°", "energy_above_the_lowest_kcal_per_mol": 0.00}
{"conformer": "2", "shape": "C1-C2-C3-C4 180°; C4-C5-C6-C7 -31°", "energy_above_the_lowest_kcal_per_mol": 0.91}